## Heats of reaction (calculated, gas phase, 298.15 K, ±0.6 kcal/mol)

{"reaction": "C=CC=CC(=O)CC#N + ClCl -> C=CC=CC(=O)C(Cl)C#N + Cl", "heat_of_reaction_kcal_per_mol": -21.4, "gibbs_energy_of_reaction_kcal_per_mol": -20.7, "log10_k": 15.2}
{"reaction": "C=CC=CC(=O)CC#N + C=C -> N#CCC(=O)C1C=CCCC1", "heat_of_reaction_kcal_per_mol": -38.3, "gibbs_energy_of_reaction_kcal_per_mol": -23.8, "log10_k": 17.4}
{"reaction": "C=CC=CC(=O)COC + NO -> C=CC=CC(COC)=NO + O", "heat_of_reaction_kcal_per_mol": -12.9, "gibbs_energy_of_reaction_kcal_per_mol": -10.7, "log10_k": 7.9}
{"reaction": "C=CC=CC(=O)COC + CO -> C=CC=CC(O)(COC)OC", "heat_of_reaction_kcal_per_mol": -6.8, "gibbs_energy_of_reaction_kcal_per_mol": 6.9, "log10_k": -5.1}
{"reaction": "C=CC=CC(=O)Cl + C=CC=C -> O=C(Cl)C=CC1CC=CCC1", "heat_of_reaction_kcal_per_mol": -36.2, "gibbs_energy_of_reaction_kcal_per_mol": -21.7, "log10_k": 15.9}
{"reaction": "C=CC=CC(=O)Cl + C=C -> O=C(Cl)C1C=CCCC1", "heat_of_reaction_kcal_per_mol": -37.8, "gibbs_energy_of_reaction_kcal_per_mol": -23.9, "log10_k": 17.5}
{"reaction": "C=CC=CC(=O)F + Br -> CC(Br)C=CC(=O)F", "heat_of_reaction_kcal_per_mol": -13.8, "gibbs_energy_of_reaction_kcal_per_mol": -3.3, "log10_k": 2.4}
{"reaction": "C=CC=CC(=O)F + O -> CC(O)C=CC(=O)F", "heat_of_reaction_kcal_per_mol": -7.5, "gibbs_energy_of_reaction_kcal_per_mol": 3.5, "log10_k": -2.5}